Calculated conformers (gas phase, atoms numbered as in the SMILES, hydrogens last, ±0.1 kcal/mol)

**CS[C@]1([C@@](C)(CCO)CB(O)O)CCCCS[C@@H](N)C1**

{"conformer": "1", "shape": "C1-S2-C3-C4 -93°; S2-C3-C4-C5 -178°; C3-C4-C6-C7 170°; C4-C6-C7-O8 172°; C6-C7-O8-H31 -57°", "delta_e_kcal_per_mol": 0.00}
{"conformer": "2", "shape": "C1-S2-C3-C4 92°; S2-C3-C4-C5 -56°; C3-C4-C6-C7 -158°; C4-C6-C7-O8 -168°; C6-C7-O8-H31 -177°", "delta_e_kcal_per_mol": 0.78}
{"conformer": "3", "shape": "C1-S2-C3-C4 95°; S2-C3-C4-C5 -51°; C3-C4-C6-C7 -55°; C4-C6-C7-O8 -168°; C6-C7-O8-H31 -54°", "delta_e_kcal_per_mol": 2.90}
{"conformer": "4", "shape": "C1-S2-C3-C4 -80°; S2-C3-C4-C5 -66°; C3-C4-C6-C7 165°; C4-C6-C7-O8 64°; C6-C7-O8-H31 60°", "delta_e_kcal_per_mol": 4.83}
{"conformer": "5", "shape": "C1-S2-C3-C4 131°; S2-C3-C4-C5 58°; C3-C4-C6-C7 -68°; C4-C6-C7-O8 -157°; C6-C7-O8-H31 -62°", "delta_e_kcal_per_mol": 8.07}

**CS[C@]1(/C(C)=N/O)CC[C@](C)(S(N)(=O)=O)S1**

{"conformer": "1", "shape": "C1-S2-C3-C4 -179°; S2-C3-C4-C5 60°; C4-N6-O7-H23 -179°; C9-C10-S12-N13 -168°; C10-S12-N13-H31 63°", "delta_e_kcal_per_mol": 0.00}
{"conformer": "2", "shape": "C1-S2-C3-C4 60°; S2-C3-C4-C5 60°; C4-N6-O7-H23 -180°; C9-C10-S12-N13 -167°; C10-S12-N13-H31 -131°", "delta_e_kcal_per_mol": 0.08}
{"conformer": "3", "shape": "C1-S2-C3-C4 58°; S2-C3-C4-C5 60°; C4-N6-O7-H23 179°; C9-C10-S12-N13 -57°; C10-S12-N13-H31 141°", "delta_e_kcal_per_mol": 0.41}
{"conformer": "4", "shape": "C1-S2-C3-C4 57°; S2-C3-C4-C5 63°; C4-N6-O7-H23 179°; C9-C10-S12-N13 -168°; C10-S12-N13-H31 107°", "delta_e_kcal_per_mol": 1.04}
{"conformer": "5", "shape": "C1-S2-C3-C4 57°; S2-C3-C4-C5 63°; C4-N6-O7-H23 180°; C9-C10-S12-N13 -167°; C10-S12-N13-H31 68°", "delta_e_kcal_per_mol": 2.08}

**CS[C@]1(C(C)C)CCCO1**

{"conformer": "1", "shape": "C1-S2-C3-C4 -68°; S2-C3-C4-C5 170°", "delta_e_kcal_per_mol": 0.00}
{"conformer": "2", "shape": "C1-S2-C3-C4 -86°; S2-C3-C4-C5 52°", "delta_e_kcal_per_mol": 1.86}
{"conformer": "3", "shape": "C1-S2-C3-C4 -163°; S2-C3-C4-C5 -56°", "delta_e_kcal_per_mol": 2.28}
{"conformer": "4", "shape": "C1-S2-C3-C4 98°; S2-C3-C4-C5 172°", "delta_e_kcal_per_mol": 3.22}
{"conformer": "5", "shape": "C1-S2-C3-C4 93°; S2-C3-C4-C5 -61°", "delta_e_kcal_per_mol": 3.92}